Conformers (calculated, gas phase, atoms numbered as in the SMILES, hydrogens last, ±0.004 eV)

Cc1ccc(/C=C/[C@H]2C[C@@H]2[SiH3])cc1

conformer: shape | ΔE (eV)
- 1: C4-C5-C6-C7 7°; C6-C7-C8-C9 149° | 0.000
- 2: C4-C5-C6-C7 -5°; C6-C7-C8-C9 -90° | 0.061
- 3: C4-C5-C6-C7 -162°; C6-C7-C8-C9 21° | 0.062

Cc1ccc(/C=C\[C@H]2C[C@H]2[SiH3])cc1

- 1: C4-C5-C6-C7 38°; C6-C7-C8-C9 167° | 0.000
- 2: C4-C5-C6-C7 -36°; C6-C7-C8-C9 -127° | 0.043
- 3: C4-C5-C6-C7 -31°; C6-C7-C8-C9 -132° | 0.044
- 4: C4-C5-C6-C7 -147°; C6-C7-C8-C9 45° | 0.059

CN(C)c1nnccc1C#Cc1sncc1N

- 1: C1-N2-C4-N5 -8°; C15-C16-N17-H27 -33° | 0.000
- 2: C1-N2-C4-N5 128°; C15-C16-N17-H27 -32° | 0.003
- 3: C1-N2-C4-N5 -127°; C15-C16-N17-H27 -164° | 0.003
- 4: C1-N2-C4-N5 -7°; C15-C16-N17-H27 -33° | 0.024

CC[C@H]1O[C@H]1CCO

- 1: C1-C2-C3-O4 -160°; O4-C5-C6-C7 -56°; C5-C6-C7-O8 72°; C6-C7-O8-H20 -48°; hydrogen bond O8-H···O4 2.04 Å | 0.000
- 2: C1-C2-C3-O4 75°; O4-C5-C6-C7 -58°; C5-C6-C7-O8 72°; C6-C7-O8-H20 -47°; hydrogen bond O8-H···O4 2.05 Å | 0.003
- 3: C1-C2-C3-O4 -165°; O4-C5-C6-C7 -16°; C5-C6-C7-O8 -57°; C6-C7-O8-H20 71°; hydrogen bond O8-H···O4 2.18 Å | 0.061
- 4: C1-C2-C3-O4 -161°; O4-C5-C6-C7 -74°; C5-C6-C7-O8 -66°; C6-C7-O8-H20 172° | 0.067
- 5: C1-C2-C3-O4 -158°; O4-C5-C6-C7 -55°; C5-C6-C7-O8 -56°; C6-C7-O8-H20 79° | 0.071

CCOc1cc(C)c(C[C@H]2CCCS2)s1

- 1: C1-C2-O3-C4 -180°; C2-O3-C4-C5 -1°; C6-C8-C9-C10 -101°; C8-C9-C10-C11 65° | 0.000
- 2: C1-C2-O3-C4 180°; C2-O3-C4-C5 1°; C6-C8-C9-C10 74°; C8-C9-C10-C11 68° | 0.009
- 3: C1-C2-O3-C4 180°; C2-O3-C4-C5 -2°; C6-C8-C9-C10 -91°; C8-C9-C10-C11 -51° | 0.030
- 4: C1-C2-O3-C4 179°; C2-O3-C4-C5 -180°; C6-C8-C9-C10 -105°; C8-C9-C10-C11 65° | 0.048
- 5: C1-C2-O3-C4 -79°; C2-O3-C4-C5 -4°; C6-C8-C9-C10 -102°; C8-C9-C10-C11 67° | 0.051